# Computed geometry and vibrations (isolated molecules, Å, at the energy minimum)

## CP(C)[C@H]1C=C([N+](=O)[O-])C1, C6H10NO2P

Vibrational wavenumbers, cm⁻¹: 49, 63, 70, 147, 189, 194, 198, 210, 259, 288, 348, 367, 474, 555, 647, 693, 730, 747, 817, 824, 870, 877, 903, 933, 945, 963, 966, 1006, 1099, 1177, 1185, 1201, 1226, 1304, 1317, 1332, 1402, 1466, 1469, 1477, 1478, 1481, 1582, 1661, 3024, 3027, 3043, 3074, 3114, 3114, 3126, 3127, 3138, 3240
Zero-point energy: 408.0 kJ/mol
Entropy at 298.15 K (vibrations below 60 cm^-1 counted as 60): 441.4 J/(mol K)
Rotational constants (GHz): 2.912, 0.552, 0.493

20
CP(C)[C@H]1C=C([N+](=O)[O-])C1
H 2.37 -1.56 0.32
O -1.67 2.94 -2.56
P 0.70 -0.03 1.28
C -0.12 -0.27 -0.36
C 0.10 -1.56 2.11
C -1.34 1.13 -1.24
H -2.47 -0.26 0.08
C 2.38 -0.59 0.82
H 0.61 -1.68 3.06
H 3.00 -0.65 1.72
O -3.39 2.06 -1.55
H 0.49 0.61 -2.34
C -1.58 0.12 -0.40
N -2.20 2.12 -1.82
C 0.14 0.92 -1.36
H 0.10 -1.25 -0.77
H 0.27 -2.45 1.50
H 0.76 1.72 -0.97
H -0.97 -1.47 2.32
H 2.84 0.15 0.16

## CS(=O)(=O)C1=C[C@H](C(=O)O)C1, C6H8O4S

Vibrational wavenumbers, cm⁻¹: 29, 44, 60, 124, 154, 203, 224, 283, 320, 357, 390, 453, 462, 524, 571, 600, 628, 747, 765, 798, 887, 913, 961, 972, 975, 992, 1036, 1120, 1150, 1163, 1185, 1202, 1204, 1270, 1297, 1352, 1379, 1407, 1459, 1461, 1477, 1638, 1816, 3060, 3088, 3100, 3154, 3165, 3177, 3236, 3770
Zero-point energy: 369.7 kJ/mol
Entropy at 298.15 K (vibrations below 60 cm^-1 counted as 60): 441.9 J/(mol K)
Rotational constants (GHz): 2.362, 0.493, 0.479

19
CS(=O)(=O)C1=C[C@H](C(=O)O)C1
O -1.42 -0.25 -2.83
H 1.45 1.74 -0.28
H -1.24 -0.82 0.99
H -2.21 0.50 0.26
H 1.19 -2.16 -1.48
C 0.39 0.69 2.47
O 1.03 0.23 -2.89
H 0.24 -2.53 -2.96
H -0.58 -2.49 -1.37
O 0.39 -0.45 2.86
H 1.53 1.28 3.82
S -0.11 -0.35 -2.25
C -1.21 0.15 0.50
C -0.32 1.19 1.24
O 1.07 1.68 3.07
C -0.20 0.29 -0.63
H -0.79 2.15 1.45
C 0.22 -2.06 -1.97
C 0.56 1.20 -0.01

## CS(=O)(=O)C1=C[C@H](C(N)=O)C1, C6H9NO3S

Vibrational wavenumbers, cm⁻¹: 28, 42, 55, 129, 151, 159, 198, 236, 286, 320, 335, 387, 442, 452, 523, 572, 583, 621, 742, 761, 789, 880, 909, 962, 969, 975, 986, 1020, 1091, 1130, 1152, 1185, 1202, 1207, 1263, 1276, 1352, 1376, 1409, 1458, 1460, 1469, 1628, 1644, 1768, 3060, 3077, 3087, 3154, 3166, 3178, 3228, 3611, 3754
Zero-point energy: 400.1 kJ/mol
Entropy at 298.15 K (vibrations below 60 cm^-1 counted as 60): 453.0 J/(mol K)
Rotational constants (GHz): 2.399, 0.500, 0.488

20
CS(=O)(=O)C1=C[C@H](C(N)=O)C1
C 1.22 0.09 0.41
C -0.20 0.58 0.65
H 1.52 0.71 -3.58
S -1.22 0.65 2.06
H 1.17 -0.91 -4.07
H -0.69 -1.60 2.51
C 0.97 0.56 -1.06
H 1.99 0.65 0.93
O -0.42 1.11 3.16
C -0.41 1.00 -0.60
H -1.24 1.47 -1.09
O 0.59 -1.70 -1.77
H 1.37 -0.98 0.50
H -2.15 -1.44 1.48
C -1.61 -1.05 2.34
O -2.42 1.33 1.69
H -2.23 -1.07 3.23
C 0.92 -0.57 -2.07
N 1.22 -0.21 -3.35
H 1.62 1.37 -1.39

## CS(=O)(=O)[C@H]1C=C(B(O)O)C1, C5H9BO4S

Vibrational wavenumbers, cm⁻¹: 31, 47, 56, 120, 181, 188, 205, 254, 318, 330, 400, 410, 443, 472, 511, 526, 590, 603, 652, 684, 785, 876, 911, 955, 964, 973, 983, 1011, 1021, 1031, 1096, 1128, 1158, 1187, 1211, 1257, 1278, 1353, 1371, 1381, 1434, 1457, 1460, 1488, 1637, 3067, 3080, 3083, 3133, 3170, 3183, 3189, 3854, 3890
Zero-point energy: 395.2 kJ/mol
Entropy at 298.15 K (vibrations below 60 cm^-1 counted as 60): 450.1 J/(mol K)
Rotational constants (GHz): 2.328, 0.476, 0.452

20
CS(=O)(=O)[C@H]1C=C(B(O)O)C1
H -3.05 -0.49 -1.66
S -2.26 0.79 0.08
C 0.55 1.23 -0.15
C 0.07 -0.32 1.18
O -3.13 0.25 1.08
B 2.44 -0.86 0.06
H 1.12 2.12 0.11
O 2.85 -1.95 0.76
O 3.21 -0.40 -0.96
H -1.33 -0.13 -1.90
H -0.21 -1.11 1.87
H 0.31 1.26 -1.21
C -2.08 -0.44 -1.18
C -0.65 0.95 0.81
H -0.81 1.68 1.60
H 2.27 -2.19 1.48
C 1.12 -0.09 0.37
O -2.58 2.03 -0.56
H 4.01 -0.93 -1.07
H -1.83 -1.39 -0.72

## CS(=O)(=O)[C@H]1C=C(C(F)(F)F)C1, C6H7F3O2S

Vibrational wavenumbers, cm⁻¹: 36, 49, 56, 145, 167, 189, 192, 248, 299, 325, 405, 429, 447, 462, 469, 531, 590, 603, 668, 751, 792, 889, 921, 950, 961, 972, 988, 1024, 1100, 1125, 1163, 1183, 1186, 1198, 1223, 1263, 1288, 1355, 1373, 1378, 1458, 1459, 1491, 1692, 3067, 3086, 3094, 3144, 3169, 3184, 3237
Zero-point energy: 343.8 kJ/mol
Entropy at 298.15 K (vibrations below 60 cm^-1 counted as 60): 453.0 J/(mol K)
Rotational constants (GHz): 1.985, 0.406, 0.402

19
CS(=O)(=O)[C@H]1C=C(C(F)(F)F)C1
C -0.64 0.68 -1.00
F -0.49 0.67 -3.33
C 0.99 -1.84 0.83
O 2.57 -0.01 1.76
H -1.54 -0.32 0.76
F -2.31 1.43 -2.44
F -1.90 -0.68 -2.41
C 0.64 0.92 -0.68
C 0.35 0.90 0.80
C -1.14 0.63 0.42
H 0.54 1.82 1.35
O 0.46 -0.49 2.99
S 1.18 -0.34 1.76
H 1.50 -1.74 -0.12
H -1.82 1.43 0.71
H -0.06 -2.07 0.71
C -1.34 0.53 -2.30
H 1.55 1.08 -1.25
H 1.47 -2.60 1.44

## CS(=O)(=O)[C@H]1C=C(C(F)F)C1, C6H8F2O2S

Vibrational wavenumbers, cm⁻¹: 44, 52, 59, 152, 175, 194, 198, 251, 321, 338, 389, 428, 501, 520, 532, 595, 671, 777, 800, 878, 932, 945, 961, 972, 1000, 1031, 1106, 1111, 1125, 1179, 1194, 1217, 1228, 1263, 1292, 1351, 1376, 1383, 1432, 1462, 1463, 1477, 1696, 3061, 3082, 3090, 3103, 3144, 3167, 3174, 3229
Zero-point energy: 365.6 kJ/mol
Entropy at 298.15 K (vibrations below 60 cm^-1 counted as 60): 441.8 J/(mol K)
Rotational constants (GHz): 2.440, 0.476, 0.446

19
CS(=O)(=O)[C@H]1C=C(C(F)F)C1
H 0.29 1.16 -1.49
C -0.01 0.47 -0.70
C -0.94 2.65 0.76
H 1.69 0.46 0.96
C -0.22 -1.02 -1.12
H -0.18 2.44 1.51
H -1.82 3.09 1.23
C 1.05 -0.03 0.25
H 0.04 -1.22 -2.16
H -1.20 -1.42 -0.89
H 0.79 -3.24 0.84
F 2.52 -2.32 1.18
O -1.88 0.25 1.12
H -0.57 3.30 -0.02
C 0.87 -1.31 -0.11
O -2.41 1.43 -1.00
S -1.49 1.13 0.05
C 1.49 -2.58 0.33
F 1.99 -3.25 -0.74